**Reaction thermochemistry, computed (isolated molecules, 298.15 K, ±0.03 eV)**

reaction: reaction enthalpy (eV)
- C#CC(CC1CC1)C(=O)O + [H][H] (hydrogen) ⇌ C#CC(CCCC)C(=O)O: -1.535
- C#CC(CC1CC1)C(=O)O + CN (methylamine) ⇌ C#CC(CC1CC1)C(=O)NC + O (water): -0.429
- C#CC(CC1CC1)C(=O)O + CO (methanol) ⇌ C#CC(CC1CC1)C(=O)OC + O (water): -0.229
- C#CC(CC1CC1)C(=O)O + C (methane) ⇌ C#C (acetylene) + CC(CC1CC1)C(=O)O: 0.166
- CN=CCC(C)=O + C (methane) ⇌ CC (ethane) + CN=CCC=O: 0.436
- CN=CCC(C)=O + ClCl (chlorine) ⇌ CN=CCC(=O)CCl + Cl (hydrogen chloride): -1.123
- CN=CCC(C)=O + CO (methanol) ⇌ CN=CCC(C)(O)OC: -0.513
- CN=CCC(C)=O + [H][H] (hydrogen) ⇌ CNCCC(C)=O: -0.941
- CS(=O)(=O)c1cccc(C=O)c1 + C#N (hydrogen cyanide) ⇌ CS(=O)(=O)c1cccc(C(O)C#N)c1: -0.368
- CS(=O)(=O)c1cccc(C=O)c1 + O[N+](=O)[O-] (nitric acid) ⇌ CS(=O)(=O)c1cccc(C=O)c1[N+](=O)[O-] + O (water): -0.841
- CS(=O)(=O)c1cccc(C=O)c1 + ClCl (chlorine) ⇌ O=Cc1cccc(S(=O)(=O)CCl)c1 + Cl (hydrogen chloride): -1.001
- CS(=O)(=O)c1cccc(C=O)c1 + CO (methanol) ⇌ COC(O)c1cccc(S(C)(=O)=O)c1: -0.404
- C=CCC(=O)Cl + O (water) ⇌ CC(O)CC(=O)Cl: -0.584
- C=CCC(=O)Cl + ClCl (chlorine) ⇌ C=CC(Cl)C(=O)Cl + Cl (hydrogen chloride): -1.055
- C=CCC(=O)Cl + C (methane) ⇌ C=CCC (1-butene) + O=CCl: 0.445
- C=CCC(=O)Cl + Br (hydrogen bromide) ⇌ CC(Br)CC(=O)Cl: -0.829
- CNC1CCOCC1 + ClCl (chlorine) ⇌ CNC1CCOC(Cl)C1 + Cl (hydrogen chloride): -1.484
- CNC1CCOCC1 + ClCl (chlorine) ⇌ CNC1CCOCC1Cl + Cl (hydrogen chloride): -1.353